# Geometry (calculated, gas phase, Å, at the energy minimum)

17
C4H6N2O5
H -0.84 1.41 -1.58
H 1.59 1.12 1.22
C -1.50 -1.06 -0.56
O 0.94 -1.83 0.83
O -2.49 -0.54 -0.98
O -1.59 2.70 0.15
H 2.78 -0.20 1.23
H -0.58 -2.45 0.33
H 2.41 0.70 -0.27
C -0.14 -0.32 -0.66
O -0.95 1.02 1.38
C 0.93 -0.70 0.36
O -1.47 -2.29 -0.07
H 0.28 -0.61 -1.63
N -1.03 1.64 0.34
C 2.01 0.29 0.66
N -0.34 1.11 -0.75

Structure: CC(=O)[C@H](N[N+](=O)[O-])C(=O)O

27
C7H15NO3Si
H 4.39 -1.00 -0.39
Si -1.40 0.57 -0.43
H 3.04 -2.04 -0.89
N 0.20 0.74 0.24
H -2.46 -0.02 1.73
H -2.12 2.79 0.39
H 0.25 0.83 2.13
H -3.10 2.27 -0.99
H 0.78 1.48 -0.14
C 3.39 -1.34 -0.13
H -1.91 -1.47 0.89
C 1.12 -0.78 1.96
H 3.38 -1.88 0.82
C -2.08 2.29 -0.58
H -3.39 -0.66 0.37
O 2.75 0.93 -0.46
H -1.47 2.90 -1.25
O 0.61 0.16 2.75
H -2.35 -0.39 -2.51
H -0.78 0.34 -2.82
H -0.89 -1.25 -2.05
C 1.04 -0.42 0.46
C -2.38 -0.49 0.75
C -1.35 -0.26 -2.10
H 0.66 -1.33 -0.03
O 1.62 -1.80 2.37
C 2.46 -0.18 -0.08

Structure: CC(=O)[C@H](N[Si](C)(C)C)C(=O)O

24
C9H10N2O3
C -2.07 2.55 0.33
C 0.40 2.53 -0.77
C -1.32 1.38 0.42
C -0.43 3.63 -0.80
H 1.17 -0.07 1.87
H -0.36 -3.63 -0.88
H 1.55 0.24 -0.72
H 1.31 -4.07 -1.35
H -3.06 2.58 0.77
C 1.10 -2.08 -0.68
O 0.74 -0.77 2.39
C -0.05 1.36 -0.14
H 0.84 -3.91 0.36
O 2.07 -1.67 -1.28
C 0.03 -1.49 1.52
H 1.38 2.57 -1.22
N -1.66 3.67 -0.26
H -1.73 0.53 0.94
H -0.10 4.54 -1.28
H -0.79 -1.13 -0.40
O -0.67 -2.41 1.84
C 0.20 -1.06 0.06
C 0.70 -3.52 -0.65
N 0.78 0.25 -0.06

Structure: CC(=O)[C@H](Nc1ccncc1)C(=O)O

21
C6H9F2NO3
H 2.56 0.52 0.95
H -1.07 -0.34 -1.27
H -3.08 1.17 1.07
H -3.21 -0.41 1.89
C 0.71 0.53 -0.42
F 2.55 -2.51 -0.94
C -1.40 -0.08 0.81
H -3.41 -0.27 0.11
C 1.78 -1.46 -1.30
H 2.29 -0.87 -2.06
O 0.38 2.54 0.83
C -0.80 0.38 -0.50
O -0.70 -0.58 1.68
H -1.25 1.33 -0.77
N 1.46 -0.70 -0.17
H 1.07 0.93 -1.38
H 1.01 -1.26 0.54
F 0.67 -2.01 -1.91
O 2.24 1.40 1.24
C 1.08 1.59 0.62
C -2.87 0.10 0.99

Structure: CC(=O)C[C@H](NC(F)F)C(=O)O

20
C5H10N2O3
C -0.82 -2.85 1.11
C -0.52 2.12 0.42
H 0.61 2.87 -0.89
H -0.83 0.62 -1.05
H 0.32 -0.30 1.62
H 2.46 1.73 -1.80
C -0.16 0.76 -0.19
H 1.15 1.15 -2.59
O -0.04 -1.92 -0.93
H -0.63 -3.81 0.63
H -1.88 -2.75 1.33
O -1.29 2.22 1.34
C -0.39 -1.73 0.21
H -1.39 -0.18 1.29
H -0.29 -2.80 2.07
N 1.46 1.57 -1.73
C -0.42 -0.34 0.81
H 1.40 -0.26 -0.91
N 1.24 0.70 -0.61
O 0.03 3.18 -0.15

Structure: CC(=O)C[C@H](NN)C(=O)O

23
C7H11NO4
H -0.42 -2.23 -2.01
H -1.11 -2.18 -0.37
C -0.65 2.59 -1.75
C -0.15 1.53 0.54
O 0.42 -1.57 3.03
H 0.89 1.81 0.34
H -0.52 3.55 -1.26
H 0.30 2.34 -2.23
C 0.72 -1.09 -0.62
H 0.05 -0.67 2.97
H 0.31 -3.17 -0.68
C 0.86 -0.67 0.85
C -0.94 1.51 -0.75
N -0.20 0.27 1.26
O 1.28 -0.43 -1.46
C 0.95 -1.83 1.83
H -1.10 -0.15 1.04
H 1.81 -0.14 0.92
H -1.43 2.64 -2.50
O 1.48 -2.87 1.56
H -0.58 2.32 1.16
C -0.19 -2.24 -0.95
O -1.78 0.65 -0.93

Structure: CC(=O)CN[C@H](C(C)=O)C(=O)O